# Conformers, calculated (gas phase, atoms numbered as in the SMILES, hydrogens last, machine-learned potential, ±0.1 kcal/mol)

## C=C[C@]12[C@@H](Br)CC[C@@]1(B(O)O)CCN2C(F)F

| conformer | shape | relative energy (kcal/mol) |
| --- | --- | --- |
| 1 | C1-C2-C3-C4 3°; C7-C8-B9-O10 -41°; C8-B9-O10-H26 -178°; C8-B9-O11-H27 0°; C13-N14-C15-F16 64° | 0.00 |
| 2 | C1-C2-C3-C4 -151°; C7-C8-B9-O10 -52°; C8-B9-O10-H26 180°; C8-B9-O11-H27 180°; C13-N14-C15-F16 62° | 2.88 |
| 3 | C1-C2-C3-C4 -3°; C7-C8-B9-O10 153°; C8-B9-O10-H26 179°; C8-B9-O11-H27 -177°; C13-N14-C15-F16 -45° | 3.88 |
| 4 | C1-C2-C3-C4 -153°; C7-C8-B9-O10 144°; C8-B9-O10-H26 177°; C8-B9-O11-H27 -178°; C13-N14-C15-F16 78° | 5.53 |
| 5 | C1-C2-C3-C4 -147°; C7-C8-B9-O10 -43°; C8-B9-O10-H26 2°; C8-B9-O11-H27 180°; C13-N14-C15-F16 -161° | 8.47 |

## CC(=O)[C@H]1Cc2cnc(C(F)F)nc2C[C@@H]1CO

| conformer | shape | relative energy (kcal/mol) |
| --- | --- | --- |
| 1 | C1-C2-C4-C5 118°; N8-C9-C10-F11 -118°; C15-C16-C17-O18 -69°; C16-C17-O18-H32 169° | 0.00 |
| 2 | C1-C2-C4-C5 -36°; N8-C9-C10-F11 -54°; C15-C16-C17-O18 -68°; C16-C17-O18-H32 -78°; hydrogen bond O18-H···O3 2.10 Å | 0.04 |
| 3 | C1-C2-C4-C5 114°; N8-C9-C10-F11 -59°; C15-C16-C17-O18 -70°; C16-C17-O18-H32 171° | 0.15 |
| 4 | C1-C2-C4-C5 -44°; N8-C9-C10-F11 -119°; C15-C16-C17-O18 166°; C16-C17-O18-H32 100° | 1.25 |
| 5 | C1-C2-C4-C5 -49°; N8-C9-C10-F11 126°; C15-C16-C17-O18 164°; C16-C17-O18-H32 151° | 1.56 |

## CC(C)N1CCO[C@H](Br)C1

| conformer | shape | relative energy (kcal/mol) |
| --- | --- | --- |
| 1 | C1-C2-N4-C5 163°; C2 on N4 equatorial; Br9 on C8 axial | 0.00 |
| 2 | C1-C2-N4-C5 58°; C2 on N4 equatorial; Br9 on C8 axial | 0.16 |
| 3 | C1-C2-N4-C5 72°; C2 on N4 equatorial; Br9 on C8 equatorial | 2.33 |
| 4 | C1-C2-N4-C5 -70°; C2 on N4 equatorial; Br9 on C8 equatorial | 2.34 |
| 5 | C1-C2-N4-C5 173°; C2 on N4 axial; Br9 on C8 axial | 2.86 |

## FC(F)(F)O[C@H](Br)Cc1ccco1

| conformer | shape | relative energy (kcal/mol) |
| --- | --- | --- |
| 1 | F1-C2-O5-C6 -62°; C2-O5-C6-Br7 -100°; O5-C6-C8-C9 -66°; C6-C8-C9-C10 109° | 0.00 |
| 2 | F1-C2-O5-C6 178°; C2-O5-C6-Br7 -96°; O5-C6-C8-C9 -178°; C6-C8-C9-C10 -122° | 0.38 |
| 3 | F1-C2-O5-C6 178°; C2-O5-C6-Br7 -99°; O5-C6-C8-C9 -68°; C6-C8-C9-C10 -97° | 0.87 |
| 4 | F1-C2-O5-C6 178°; C2-O5-C6-Br7 -95°; O5-C6-C8-C9 62°; C6-C8-C9-C10 -68° | 1.92 |
| 5 | F1-C2-O5-C6 -165°; C2-O5-C6-Br7 84°; O5-C6-C8-C9 -170°; C6-C8-C9-C10 -120° | 2.88 |

## CC#C[C@H](Br)Cc1ccc([N+](=O)[O-])cc1

| conformer | shape | relative energy (kcal/mol) |
| --- | --- | --- |
| 1 | C3-C4-C6-C7 -64°; C4-C6-C7-C8 -85°; C9-C10-N11-O12 0° | 0.00 |
| 2 | C3-C4-C6-C7 58°; C4-C6-C7-C8 -84°; C9-C10-N11-O12 1° | 0.20 |
| 3 | C3-C4-C6-C7 57°; C4-C6-C7-C8 -84°; C9-C10-N11-O12 2° | 0.23 |
| 4 | C3-C4-C6-C7 -173°; C4-C6-C7-C8 -102°; C9-C10-N11-O12 0° | 0.39 |
| 5 | C3-C4-C6-C7 -174°; C4-C6-C7-C8 76°; C9-C10-N11-O12 180° | 0.40 |

## NC(=O)c1cc(C=O)on1

| conformer | shape | relative energy (kcal/mol) |
| --- | --- | --- |
| 1 | H11-N1-C2-O3 1°; N1-C2-C4-C5 -180°; C5-C6-C7-O8 0° | 0.00 |
| 2 | H11-N1-C2-O3 178°; N1-C2-C4-C5 -179°; C5-C6-C7-O8 -180° | 0.81 |